**Electron affinities of radicals, calculated (gas phase, 298.15 K, ±3 kJ/mol)**

radical	anion	electron affinity (kJ/mol)
CCCOC(=O)c1cccc([NH])c1	CCCOC(=O)c1cccc([NH-])c1	184.2
CCCOC(=O)c1cccc([N]C(C)=O)c1	CCCOC(=O)c1cccc([N-]C(C)=O)c1	276.5
[CH2]C(=O)Nc1cccc(C(=O)OCCC)c1	[CH2-]C(=O)Nc1cccc(C(=O)OCCC)c1	199.4
[CH2]C(=O)Oc1cccc(C(=O)OCCC)c1	[CH2-]C(=O)Oc1cccc(C(=O)OCCC)c1	226.7